**Tautomers, calculated (gas phase, 298.15 K, ±1.5 kJ/mol)**

tautomer A	tautomer B	ΔH (A to B) (kJ/mol)	ΔG (A to B) (kJ/mol)
C=C(O)c1nnco1	CC(=O)c1nnco1	-30	-35